# Calculated reaction energies (gas phase, 298.15 K, ±0.03 eV)

reaction,type,ΔH (eV),Gibbs energy of reaction (eV),log10 K
O=C(O)C1CCCC(Br)N1 → BrC1CCCCN1 + O=C=O,loss of carbon dioxide,-0.239,-0.704,11.9
O=C(O)C1CCCC(Br)N1 → O=C(O)C1CCC=CN1 + Br,loss of hydrogen bromide,0.834,0.366,-6.2